Enthalpies of homolysis, calculated (gas phase, 298.15 K, from a machine-learned potential, ±2 kJ/mol):

**O=C(CS)CS**

bond: radicals formed | enthalpy of homolysis (kJ/mol)
C-C: O=[C]CS + [CH2]S | 325
C-S: [CH2]C(=O)CS + [SH] | 287
C-H: O=C([CH]S)CS + [H] | 343
S-H: O=C(C[S])CS + [H] | 367

**O=C(CS)C[N+](=O)[O-]**

C-C: O=[C]C[N+](=O)[O-] + [CH2]S | 327
C-S: [CH2]C(=O)C[N+](=O)[O-] + [SH] | 280
C-C: O=[C]CS + [CH2][N+](=O)[O-] | 334
C-H: O=C([CH]S)C[N+](=O)[O-] + [H] | 358
S-H: O=C(C[S])C[N+](=O)[O-] + [H] | 366
C-H: O=C([CH][N+](=O)[O-])CS + [H] | 397
C-N: [CH2]C(=O)CS + O=[N+][O-] | 212

**O=C(C[N+](=O)[O-])C[N+](=O)[O-]**

C-C: O=[C]C[N+](=O)[O-] + [CH2][N+](=O)[O-] | 332
C-H: O=C([CH][N+](=O)[O-])C[N+](=O)[O-] + [H] | 394
C-N: [CH2]C(=O)C[N+](=O)[O-] + O=[N+][O-] | 201

**O=C(C[SiH3])Cc1ccc(F)cc1**

C-C: O=[C]Cc1ccc(F)cc1 + [CH2][SiH3] | 351
C-Si: [CH2]C(=O)Cc1ccc(F)cc1 + [SiH3] | 346
C-C: O=[C]C[SiH3] + [CH2]c1ccc(F)cc1 | 301
C-C: [CH2]C(=O)C[SiH3] + Fc1cc[c]cc1 | 411
C-F: O=C(C[SiH3])Cc1cc[c]cc1 + [F] | 529
C-H: O=C([CH][SiH3])Cc1ccc(F)cc1 + [H] | 397
Si-H: O=C(C[SiH2])Cc1ccc(F)cc1 + [H] | 389
C-H: O=C([CH]c1ccc(F)cc1)C[SiH3] + [H] | 351
C-H: O=C(C[SiH3])Cc1[c]cc(F)cc1 + [H] | 474
C-H: O=C(C[SiH3])Cc1c[c]c(F)cc1 + [H] | 482

**O=C(Cc1ccc(Cl)cc1)CC1CO1**

C-C: O=[C]CC1CO1 + [CH2]c1ccc(Cl)cc1 | 303
C-C: [CH2]C(=O)CC1CO1 + Clc1cc[c]cc1 | 410
C-Cl: O=C(Cc1cc[c]cc1)CC1CO1 + [Cl] | 406
C-C: O=[C]Cc1ccc(Cl)cc1 + [CH2]C1CO1 | 345
C-C: [CH2]C(=O)Cc1ccc(Cl)cc1 + [CH]1CO1 | 381
C-H: O=C([CH]c1ccc(Cl)cc1)CC1CO1 + [H] | 350
C-H: O=C(Cc1[c]cc(Cl)cc1)CC1CO1 + [H] | 474
C-H: O=C(Cc1c[c]c(Cl)cc1)CC1CO1 + [H] | 478
C-H: O=C([CH]C1CO1)Cc1ccc(Cl)cc1 + [H] | 382
C-H: O=C(C[C]1CO1)Cc1ccc(Cl)cc1 + [H] | 430
C-H: O=C(Cc1ccc(Cl)cc1)CC1[CH]O1 + [H] | 436

**O=C(Cc1ccccc1)CC(F)(F)F**

C-C: O=[C]CC(F)(F)F + [CH2]c1ccccc1 | 304
C-C: [CH2]C(=O)CC(F)(F)F + [c]1ccccc1 | 405
C-C: O=[C]Cc1ccccc1 + [CH2]C(F)(F)F | 353
C-C: [CH2]C(=O)Cc1ccccc1 + F[C](F)F | 387
C-F: O=C(C[C](F)F)Cc1ccccc1 + [F] | 528
C-H: O=C([CH]c1ccccc1)CC(F)(F)F + [H] | 350
C-H: O=C(Cc1[c]cccc1)CC(F)(F)F + [H] | 474
C-H: O=C(Cc1c[c]ccc1)CC(F)(F)F + [H] | 472
C-H: O=C(Cc1cc[c]cc1)CC(F)(F)F + [H] | 473
C-H: O=C([CH]C(F)(F)F)Cc1ccccc1 + [H] | 413

**O=C(Cc1ccccc1)Cc1ccccc1**

C-C: O=[C]Cc1ccccc1 + [CH2]c1ccccc1 | 305
C-C: [CH2]C(=O)Cc1ccccc1 + [c]1ccccc1 | 409
C-H: O=C([CH]c1ccccc1)Cc1ccccc1 + [H] | 353
C-H: O=C(Cc1[c]cccc1)Cc1ccccc1 + [H] | 472
C-H: O=C(Cc1c[c]ccc1)Cc1ccccc1 + [H] | 471
C-H: O=C(Cc1cc[c]cc1)Cc1ccccc1 + [H] | 472

**O=C(Cc1cccs1)CC1CC1**

C-C: O=[C]CC1CC1 + [CH2]c1cccs1 | 288
C-C: [CH2]C(=O)CC1CC1 + [c]1cccs1 | 428
C-C: O=[C]Cc1cccs1 + [CH2]C1CC1 | 343
C-C: [CH2]C(=O)Cc1cccs1 + [CH]1CC1 | 389
C-H: O=C([CH]c1cccs1)CC1CC1 + [H] | 337
C-H: O=C(Cc1[c]ccs1)CC1CC1 + [H] | 483
C-H: O=C(Cc1c[c]cs1)CC1CC1 + [H] | 483
C-H: O=C(Cc1cc[c]s1)CC1CC1 + [H] | 492
C-H: O=C([CH]C1CC1)Cc1cccs1 + [H] | 367
C-H: O=C(C[C]1CC1)Cc1cccs1 + [H] | 447
C-H: O=C(Cc1cccs1)CC1[CH]C1 + [H] | 455